**Computed bonds broken and formed (isolated molecules, 298.15 K, bond dissociation enthalpies in kJ/mol, machine-learned potential, ±2 kJ/mol)**

C=C(C)C(=N)CO + hydrogen bromide, Br → bromomethane, CBr + C=CC(=N)CO; broken C-C in C=C(C)C(=N)CO 404, Br-H in hydrogen bromide, Br 365; formed C-Br in bromomethane, CBr 294, C-H in C=CC(=N)CO 441; ΔH 769 - 735 = 34 kJ/mol

COC(C)CCC1CC1 + hydrogen peroxide, OO → hydroxycyclopropane, OC1CC1 + COC(C)CCO; broken C-C in COC(C)CCC1CC1 413, O-O in hydrogen peroxide, OO 210; formed C-O in hydroxycyclopropane, OC1CC1 430, C-O in COC(C)CCO 402; ΔH 623 - 832 = -209 kJ/mol